**Computed effects of one substituent (gas phase, 298.15 K, ±2 kJ/mol)**

Addition of hydrogen cyanide to the carbonyl group with C#N

substituent: molecule | product | reaction enthalpy (kJ/mol)
methoxymethyl: COCCC(C)C=O | COCCC(C)C(O)C#N | -70.0
methylthio: CSCC(C)C=O | CSCC(C)C(O)C#N | -67.9
carbamoyl: CC(C=O)CC(N)=O | CC(CC(N)=O)C(O)C#N | -66.0
fluoro: CC(C=O)CF | CC(CF)C(O)C#N | -60.8
bromo: CC(C=O)CBr | CC(CBr)C(O)C#N | -60.3
hydroxy: CC(C=O)CO | CC(CO)C(O)C#N | -59.9
vinyl: C=CCC(C)C=O | C=CCC(C)C(O)C#N | -59.4
4-cyanophenyl: CC(C=O)Cc1ccc(C#N)cc1 | CC(Cc1ccc(C#N)cc1)C(O)C#N | -59.2
silyl: CC(C=O)C[SiH3] | CC(C[SiH3])C(O)C#N | -58.8
H: CC(C)C=O | CC(C)C(O)C#N | -58.4
nitro: CC(C=O)C[N+](=O)[O-] | CC(C[N+](=O)[O-])C(O)C#N | -54.6
hydroxymethyl: CC(C=O)CCO | CC(CCO)C(O)C#N | -54.6

Bond dissociation enthalpy

substituent: molecule | product | bond dissociation enthalpy (kJ/mol)
trimethylsilyl: C[Si](C)(C)c1cccc([SiH3])c1 | C[Si](C)(C)c1[c]c([SiH3])ccc1 + [H] | 457.9
vinyl: C=Cc1cccc([SiH3])c1 | C=Cc1[c]c([SiH3])ccc1 + [H] | 463.4
methyl: Cc1cccc([SiH3])c1 | Cc1[c]c([SiH3])ccc1 + [H] | 464.3
H: silylbenzene ([SiH3]c1ccccc1) | [SiH3]c1[c]cccc1 + [H] | 465.8
chloromethyl: [SiH3]c1cccc(CCl)c1 | [SiH3]c1[c]c(CCl)ccc1 + [H] | 467.0
methoxycarbonyl: COC(=O)c1cccc([SiH3])c1 | COC(=O)c1[c]c([SiH3])ccc1 + [H] | 469.4